**Geometry and vibrations (computed, gas phase, Å, at the energy minimum)**

CC(=O)C(O)(O)Cc1ccc(F)cc1, C10H11FO3:

25
CC(=O)C(O)(O)Cc1ccc(F)cc1 C10H11FO3
C -2.253 -1.179 -0.820
C -1.431 -0.087 -1.430
O -0.924 -0.170 -2.528
C -1.266 1.228 -0.638
O -2.562 1.779 -0.474
O -0.469 2.087 -1.381
C -0.700 1.025 0.763
C 0.585 0.242 0.804
C 0.630 -1.013 1.408
C 1.806 -1.756 1.451
C 2.941 -1.218 0.877
F 4.083 -1.924 0.911
C 2.942 0.028 0.276
C 1.759 0.755 0.246
H -3.107 -0.764 -0.291
H -2.573 -1.869 -1.595
H -1.633 -1.718 -0.103
H -2.693 2.372 -1.219
H -0.294 1.622 -2.215
H -1.461 0.532 1.367
H -0.563 2.028 1.171
H -0.263 -1.416 1.869
H 1.848 -2.727 1.922
H 3.855 0.414 -0.153
H 1.743 1.730 -0.218

Frequencies (harmonic, cm-1): 29, 48, 80, 107, 122, 156, 208, 225, 254, 286, 320, 363, 400, 422, 428, 436, 501, 514, 551, 572, 598, 644, 663, 698, 740, 794, 834, 850, 868, 910, 960, 985, 989, 1033, 1037, 1056, 1088, 1109, 1128, 1179, 1207, 1230, 1262, 1267, 1318, 1329, 1358, 1385, 1402, 1443, 1452, 1472, 1485, 1489, 1553, 1642, 1660, 1770, 3055, 3061, 3114, 3135, 3170, 3174, 3205, 3216, 3219, 3645, 3824
Zero-point energy: 513 kJ/mol
Entropy at 298.15 K (vibrations below 60 cm^-1 counted as 60): 479.1 J/(mol K)
Rotational constants (GHz): 1.375, 0.393, 0.377

OB(O)c1nncc(Nc2c[nH]c(S)n2)n1, C6H7BN6O2S:

23
OB(O)c1nncc(Nc2c[nH]c(S)n2)n1 C6H7BN6O2S
O 2.734 1.942 0.923
B 2.460 1.228 2.042
O 3.179 1.384 3.177
C 1.269 0.184 2.033
N 1.109 -0.450 3.190
N 0.117 -1.359 3.296
C -0.641 -1.572 2.252
C -0.443 -0.882 1.027
N -1.246 -1.132 -0.031
C -1.158 -0.540 -1.287
C -0.287 0.398 -1.785
N -0.707 0.575 -3.083
C -1.772 -0.235 -3.302
S -2.557 -0.322 -4.864
N -2.068 -0.935 -2.226
N 0.528 0.009 0.919
H 3.473 2.539 1.060
H 2.831 0.789 3.853
H -1.430 -2.305 2.367
H -1.976 -1.817 0.060
H 0.543 0.915 -1.346
H -0.314 1.205 -3.759
H -3.643 0.380 -4.517

Frequencies (harmonic, cm-1): 32, 59, 59, 72, 108, 141, 148, 163, 202, 214, 306, 323, 349, 376, 410, 451, 493, 517, 532, 557, 563, 609, 654, 662, 702, 704, 727, 747, 777, 793, 812, 909, 952, 977, 991, 1012, 1025, 1045, 1067, 1094, 1112, 1207, 1222, 1279, 1294, 1325, 1376, 1409, 1452, 1472, 1484, 1492, 1557, 1584, 1620, 1636, 2690, 3170, 3315, 3637, 3673, 3763, 3854
Zero-point energy: 412 kJ/mol
Entropy at 298.15 K (vibrations below 60 cm^-1 counted as 60): 511.3 J/(mol K)
Rotational constants (GHz): 1.101, 0.210, 0.176